# Bonds broken and formed (computed, isolated molecules, 298.15 K, bond dissociation enthalpies in kcal/mol, machine-learned potential, ±0.5 kcal/mol)

CC(=O)CCC(C)N + Cl → CCl + CC(=O)CCCN: ΔH 10.7 kcal/mol
  broken: C-C in CC(=O)CCC(C)N 83.2, Cl-H in Cl 103.0
  formed: C-Cl in CCl 83.6, C-H in CC(=O)CCCN 91.9

O=C1CC1CF + N → NCC1CC1=O + F: ΔH -3.1 kcal/mol
  broken: C-F in O=C1CC1CF 109.0, N-H in N 107.2
  formed: C-N in NCC1CC1=O 83.0, F-H in F 136.3

COC(=O)C(N)C(=O)O + OO → NO + COC(=O)C(O)C(=O)O: ΔH -20.9 kcal/mol
  broken: N-C in COC(=O)C(N)C(=O)O 79.0, O-O in OO 50.1
  formed: N-O in NO 63.6, C-O in COC(=O)C(O)C(=O)O 86.4